Computed reaction enthalpies from bond strengths (gas phase, 298.15 K, bond dissociation enthalpies in kcal/mol, ±0.6 kcal/mol)

CC(=O)NCC(=O)Cc1ccccc1 + ClCl -> CC(=O)NCC(=O)CCl + Clc1ccccc1
Broken: C-C in CC(=O)NCC(=O)Cc1ccccc1 96.8, Cl-Cl in ClCl 57.8
Formed: C-Cl in CC(=O)NCC(=O)CCl 75.0, C-Cl in Clc1ccccc1 96.9
ΔH = 154.6 - 171.9 = -17.3 kcal/mol

CC(=O)OCC(=O)CC(C)(C)C + BrBr -> CC(=O)OCC(=O)Br + CC(C)(C)CBr
Broken: C-C in CC(=O)OCC(=O)CC(C)(C)C 85.5, Br-Br in BrBr 46.0
Formed: C-Br in CC(=O)OCC(=O)Br 69.4, C-Br in CC(C)(C)CBr 72.3
ΔH = 131.5 - 141.7 = -10.2 kcal/mol

CC(=O)OCC(=O)CC(C)C + S -> CC(=O)OS + CC(=O)CC(C)C
Broken: O-C in CC(=O)OCC(=O)CC(C)C 82.0, S-H in S 90.9
Formed: O-S in CC(=O)OS 61.0, C-H in CC(=O)CC(C)C 96.4
ΔH = 172.9 - 157.4 = 15.5 kcal/mol

CC(=O)OCC(=O)CC(N)=O + N -> NN + CC(=O)OCC(=O)CC=O
Broken: N-C in CC(=O)OCC(=O)CC(N)=O 101.8, N-H in N 107.2
Formed: N-N in NN 65.4, C-H in CC(=O)OCC(=O)CC=O 89.8
ΔH = 209.0 - 155.2 = 53.8 kcal/mol

CC(=O)OCC(=O)CO + OO -> O=C(CO)CO + CC(=O)OO
Broken: C-O in CC(=O)OCC(=O)CO 80.6, O-O in OO 50.1
Formed: C-O in O=C(CO)CO 88.6, O-O in CC(=O)OO 45.8
ΔH = 130.7 - 134.4 = -3.7 kcal/mol

CC(=O)OCC(=O)Cc1ccc(Cl)cc1 + OO -> O + CC(=O)OC(O)C(=O)Cc1ccc(Cl)cc1
Broken: H-C in CC(=O)OCC(=O)Cc1ccc(Cl)cc1 89.3, O-O in OO 50.1
Formed: H-O in O 118.6, C-O in CC(=O)OC(O)C(=O)Cc1ccc(Cl)cc1 90.0
ΔH = 139.4 - 208.6 = -69.2 kcal/mol